**Enthalpies of isomers (computed, gas phase, 298.15 K)**

C12H15F3N4O3 (±4 kJ/mol):

isomer	enthalpy above the lowest of these (kJ/mol)
C=CCOC[C@H](Cn1nnc(C=C)n1)C(=O)COC(F)(F)F	76.4
C=CON[C@H]1c2nc(C(N)=O)oc2CCNC[C@@H]1C(F)(F)F	0.0

C11H14O5 (±1.1 kJ/mol):

isomer	enthalpy above the lowest of these (kJ/mol)
COc1ccc([C@H](O)[C@H](O)CC(=O)O)cc1	0.0
COc1ccc([C@H](O)[C@@H](O)CC(=O)O)cc1	1.4

C8H12F2O (±2 kJ/mol):

isomer	enthalpy above the lowest of these (kJ/mol)
FC(F)[C@H]1CC[C@@H]2OCC[C@@H]21	30.4
CC[C@H]1CC[C@H](C(F)F)C1=O	0.0
FC(F)[C@]12CCC[C@H]1COC2	32.3

C15H17N3 (±1.2 kJ/mol):

isomer	enthalpy above the lowest of these (kJ/mol)
C(=N/[C@H]1CCCNC1)/c1cccc2ncccc12	19.7
C(=N\[C@H]1CCCNC1)/c1cccc2ncccc12	0.0

C15H26N4O3Si (±1.4 kJ/mol):

isomer	enthalpy above the lowest of these (kJ/mol)
C[Si](C)(C)CN(c1ccnnc1)[C@H]1C[C@H](CCO)[C@@H](C(=O)O)N1	0.0
C[Si](C)(C)CN(c1ccnnc1)[C@H]1C[C@@H](CCO)[C@@H](C(=O)O)N1	15.9
C[Si](C)(C)CN(c1ccnnc1)[C@H]1C[C@@H](CCO)[C@H](C(=O)O)N1	1.5
C[Si](C)(C)CN(c1ccnnc1)[C@H]1C[C@H](CCO)[C@H](C(=O)O)N1	15.5

C4H7NO3S (±0.8 kJ/mol):

isomer	enthalpy above the lowest of these (kJ/mol)
CC(=O)O/C(CS)=N\O	0.0
CC(=O)O/C(CS)=N/O	6.0

C6H6N2O3 (±0.9 kJ/mol):

isomer	enthalpy above the lowest of these (kJ/mol)
C=C[C@H](C#N)O/C=C/[N+](=O)[O-]	0.0
C=C[C@H](C#N)O/C=C\[N+](=O)[O-]	13.7

C6H8FNO4 (±2 kJ/mol):

isomer	enthalpy above the lowest of these (kJ/mol)
NC(=O)CC(=O)OC(=O)CCF	0.0
CC(=O)O/C=N\OC(=O)CCF	213.0
CC(=O)NCC(=O)OC(=O)CF	33.0
O=C(O)CCC(=O)O/N=C\CF	180.7
C=C[C@H](CF)OC(=O)C[N+](=O)[O-]	408.1
CC(=O)[C@H]1CO[C@](F)(C(=O)O)N1	64.2